## Conformers of COC(=O)[C@@H]1C[C@H](C(=O)Nc2nncs2)c2c(C=O)cccc21, calculated (isolated molecules, atoms numbered as in the SMILES, hydrogens last, ±0.004 eV)

| conformer | shape | energy above the lowest (eV) |
| --- | --- | --- |
| 1 | C1-O2-C3-O4 -7°; O2-C3-C5-C6 -50°; C6-C7-C8-O9 -20°; C7-C8-N10-C11 176°; C8-N10-C11-N12 -178°; hydrogen bond N10-H···O19 1.92 Å | 0.000 |
| 2 | C1-O2-C3-O4 8°; O2-C3-C5-C6 119°; C6-C7-C8-O9 -16°; C7-C8-N10-C11 176°; C8-N10-C11-N12 -177°; hydrogen bond N10-H···O19 1.89 Å | 0.027 |
| 3 | C1-O2-C3-O4 2°; O2-C3-C5-C6 -157°; C6-C7-C8-O9 144°; C7-C8-N10-C11 -177°; C8-N10-C11-N12 179°; hydrogen bond N10-H···O4 1.83 Å | 0.083 |
| 4 | C1-O2-C3-O4 2°; O2-C3-C5-C6 113°; C6-C7-C8-O9 84°; C7-C8-N10-C11 173°; C8-N10-C11-N12 -174° | 0.107 |